# Reaction thermochemistry (computed, isolated molecules, 298.15 K, ±0.02 eV)

reaction	ΔH (eV)	ΔG (eV)
CC(=O)[SiH3] + O = CC(O)(O)[SiH3]	-0.263	0.269
CC(=O)[SiH3] + CN = CN=C(C)[SiH3] + O	-0.181	-0.134
CC(=O)[SiH3] + NO = CC([SiH3])=NO + O	-0.760	-0.665
C=CCC=CN(C)CO + BrBr = CN(C=CCC(Br)CBr)CO	-1.371	-0.858
C=CCC=CN(C)CO + O = CN(C=CCCCO)CO	-0.383	0.099
C=CCC=CN(C)CO + ClCl = C=CCC=CN(C)C(O)Cl + Cl	-1.474	-1.462
C=CCC=CN(C)CO = C=CCC=CN(C)C=O + [H][H]	0.070	-0.313
CSCC(Br)C1CC1 + C = CC1CC1 + CSCCBr	0.251	0.129
CSCC(Br)C1CC1 + OO = CS(=O)CC(Br)C1CC1 + O	-2.291	-2.230
CSCC(Br)C1CC1 = CSC=CC1CC1 + Br	0.753	0.258
CSCC(Br)C1CC1 + [H][H] = CCCC(Br)CSC	-1.580	-1.264
O=C(O)CC(=O)[SiH3] + C = CC(=O)O + CC(=O)[SiH3]	0.047	-0.100
O=C(O)CC(=O)[SiH3] = CC(=O)[SiH3] + O=C=O	-0.347	-0.841
O=C(O)CC(=O)[SiH3] + C = CCC(=O)[SiH3] + O=CO	0.349	0.233
O=C(O)CC(=O)[SiH3] + CN = CNC(=O)CC(=O)[SiH3] + O	-0.357	-0.331
FC(F)C1=CCC1 + Cl = FC(F)C1(Cl)CCC1	-0.871	-0.364
FC(F)C1=CCC1 + Cl = FC(F)C1CCC1Cl	-0.927	-0.441
FC(F)C1=CCC1 + C = CC1=CCC1 + FCF	0.225	0.161
FC(F)C1=CCC1 + BrBr = FC(F)C1(Br)CCC1Br	-1.406	-0.868
C#CCCC(O)(O)CC = C#CCC=C(O)CC + O	0.720	0.210
C#CCCC(O)(O)CC + C = C#CC + CCC(O)(O)CC	0.131	0.082
C#CCCC(O)(O)CC + ClCl = C#CCCC(O)(O)C(C)Cl + Cl	-1.305	-1.287
C#CCCC(O)(O)CC + ClCl = C#CCCC(O)(O)CCCl + Cl	-1.207	-1.187
C=Cc1cc(Cl)no1 + ClCl = C=Cc1onc(Cl)c1Cl + Cl	-1.063	-1.046
C=Cc1cc(Cl)no1 + C=CC=C = Clc1cc(C2CC=CCC2)on1	-1.662	-1.020
C=Cc1cc(Cl)no1 + Br = CC(Br)c1cc(Cl)no1	-0.612	-0.152
C=Cc1cc(Cl)no1 + C = C=C + Cc1cc(Cl)no1	0.252	0.197